Bond dissociation enthalpy by substituent (calculated, gas phase, 298.15 K, from a machine-learned potential, ±2 kJ/mol)

substituent,molecule,product,bond dissociation enthalpy (kJ/mol)
formyl,N#Cc1cccc(CCC=O)c1,N#Cc1c[c]ccc1 + [CH2]CC=O,434
trifluoromethyl,N#Cc1cccc(CCC(F)(F)F)c1,N#Cc1c[c]ccc1 + [CH2]CC(F)(F)F,434
methyl,CCCc1cccc(C#N)c1,[CH2]CC + N#Cc1c[c]ccc1,435
isopropyl,CC(C)CCc1cccc(C#N)c1,[CH2]CC(C)C + N#Cc1c[c]ccc1,435
cyano,N#CCCc1cccc(C#N)c1,[CH2]CC#N + N#Cc1c[c]ccc1,436
acetyl,CC(=O)CCc1cccc(C#N)c1,[CH2]CC(C)=O + N#Cc1c[c]ccc1,437
nitro,N#Cc1cccc(CC[N+](=O)[O-])c1,N#Cc1c[c]ccc1 + [CH2]C[N+](=O)[O-],437
methoxy,COCCc1cccc(C#N)c1,[CH2]COC + N#Cc1c[c]ccc1,438